Calculated bonds broken and formed (isolated molecules, 298.15 K, bond dissociation enthalpies in kJ/mol, ±3 kJ/mol):

CC(=O)Oc1ccc(CCl)cc1 + N -> CC(=O)ON + ClCc1ccccc1
Broken: O-C in CC(=O)Oc1ccc(CCl)cc1 418.8, N-H in N 448.6
Formed: O-N in CC(=O)ON 238.4, C-H in ClCc1ccccc1 472.6
ΔH = 867.4 - 711.0 = 156.4 kJ/mol

CC(=O)Oc1ccc(Cc2ccccc2)cc1 + O -> Oc1ccccc1 + CC(=O)Oc1ccc(C)cc1
Broken: C-C in CC(=O)Oc1ccc(Cc2ccccc2)cc1 378.5, O-H in O 496.4
Formed: C-O in Oc1ccccc1 465.9, C-H in CC(=O)Oc1ccc(C)cc1 374.5
ΔH = 874.9 - 840.4 = 34.5 kJ/mol